**Computed bond dissociation enthalpy by substituent (isolated molecules, 298.15 K, machine-learned potential, ±0.03 eV)**

substituent: molecule; product; bond dissociation enthalpy (eV)
- ethynyl: C#CCOC(=O)c1cccc(C(C)=O)c1; C#C[CH2] + CC(=O)c1cccc(C([O])=O)c1; 3.261
- formyl: CC(=O)c1cccc(C(=O)OCC=O)c1; CC(=O)c1cccc(C([O])=O)c1 + [CH2]C=O; 3.483
- methylthio: CSCOC(=O)c1cccc(C(C)=O)c1; [CH2]SC + CC(=O)c1cccc(C([O])=O)c1; 3.531
- carboxy: CC(=O)c1cccc(C(=O)OCC(=O)O)c1; CC(=O)c1cccc(C([O])=O)c1 + [CH2]C(=O)O; 3.606
- methoxycarbonyl: COC(=O)COC(=O)c1cccc(C(C)=O)c1; [CH2]C(=O)OC + CC(=O)c1cccc(C([O])=O)c1; 3.624
- mercapto: CC(=O)c1cccc(C(=O)OCS)c1; CC(=O)c1cccc(C([O])=O)c1 + [CH2]S; 3.629
- dimethylamino: CC(=O)c1cccc(C(=O)OCN(C)C)c1; CC(=O)c1cccc(C([O])=O)c1 + [CH2]N(C)C; 3.735
- chloro: CC(=O)c1cccc(C(=O)OCCl)c1; CC(=O)c1cccc(C([O])=O)c1 + [CH2]Cl; 3.751
- bromo: CC(=O)c1cccc(C(=O)OCBr)c1; CC(=O)c1cccc(C([O])=O)c1 + [CH2]Br; 3.768
- acetamido: CC(=O)NCOC(=O)c1cccc(C(C)=O)c1; [CH2]NC(C)=O + CC(=O)c1cccc(C([O])=O)c1; 3.788
- nitro: CC(=O)c1cccc(C(=O)OC[N+](=O)[O-])c1; CC(=O)c1cccc(C([O])=O)c1 + [CH2][N+](=O)[O-]; 3.798
- cyclopropyl: CC(=O)c1cccc(C(=O)OCC2CC2)c1; CC(=O)c1cccc(C([O])=O)c1 + [CH2]C1CC1; 3.806
- methylsulfonyl: CC(=O)c1cccc(C(=O)OCS(C)(=O)=O)c1; CC(=O)c1cccc(C([O])=O)c1 + [CH2]S(C)(=O)=O; 3.821
- H: COC(=O)c1cccc(C(C)=O)c1; [CH3] + CC(=O)c1cccc(C([O])=O)c1; 3.825
- methyl: CCOC(=O)c1cccc(C(C)=O)c1; [CH2]C + CC(=O)c1cccc(C([O])=O)c1; 3.914
- ethyl: CCCOC(=O)c1cccc(C(C)=O)c1; [CH2]CC + CC(=O)c1cccc(C([O])=O)c1; 3.929
- acetoxy: CC(=O)OCOC(=O)c1cccc(C(C)=O)c1; [CH2]OC(C)=O + CC(=O)c1cccc(C([O])=O)c1; 3.933
- aminomethyl: CC(=O)c1cccc(C(=O)OCCN)c1; CC(=O)c1cccc(C([O])=O)c1 + [CH2]CN; 3.937
- hydroxymethyl: CC(=O)c1cccc(C(=O)OCCO)c1; CC(=O)c1cccc(C([O])=O)c1 + [CH2]CO; 3.941
- tert-butyl: CC(=O)c1cccc(C(=O)OCC(C)(C)C)c1; CC(=O)c1cccc(C([O])=O)c1 + [CH2]C(C)(C)C; 3.974